Bond strengths, calculated (gas phase, 298.15 K, some bonds left out, ±0.5 kcal/mol)

CC1=CC2C=CCC1C2:

bond: radicals formed, bond dissociation enthalpy (kcal/mol)
- C-C: [CH3] (methyl radical) + [C]1=CC2C=CCC1C2, 105.7
- C-H: [CH2]C1=CC2C=CCC1C2 + [H] (hydrogen atom), 85.6
- C-H: CC1=[C]C2C=CCC1C2 + [H] (hydrogen atom), 113.9
- C-H: CC1=C[C]2C=CCC1C2 + [H] (hydrogen atom), 103.8
- C-H: CC1=CC2[C]=CCC1C2 + [H] (hydrogen atom), 109.9
- C-H: CC1=CC2C=[C]CC1C2 + [H] (hydrogen atom), 108.9
- C-H: CC1=CC2C=C[CH]C1C2 + [H] (hydrogen atom), 83.9
- C-H: CC1=CC2C=CC[C]1C2 + [H] (hydrogen atom), 102.4
- C-H: CC1=CC2[CH]C1CC=C2 + [H] (hydrogen atom), 104.0

CC1CCCC(C#N)C1:

- C-C: [CH3] (methyl radical) + N#CC1C[CH]CCC1, 89.5
- C-C: CC1C[CH]CCC1 + [C]#N, 120.7
- C-H: [CH2]C1CCCC(C#N)C1 + [H] (hydrogen atom), 102.2
- C-H: C[C]1CCCC(C#N)C1 + [H] (hydrogen atom), 97.4
- C-H: CC1[CH]CCC(C#N)C1 + [H] (hydrogen atom), 99.7
- C-H: CC1C[CH]CC(C#N)C1 + [H] (hydrogen atom), 99.2
- C-H: CC1CC[CH]C(C#N)C1 + [H] (hydrogen atom), 100.5
- C-H: CC1CCC[C](C#N)C1 + [H] (hydrogen atom), 90.4
- C-H: CC1[CH]C(C#N)CCC1 + [H] (hydrogen atom), 100.7

NNC1CCOC1O:

- N-N: [NH2] (amino radical) + [NH]C1CCOC1O, 65.7
- C-N: [NH]N + OC1[CH]CCO1, 68.3
- C-O: NNC1[CH]OCC1 + [OH] (hydroxyl radical), 98.6
- N-H: [NH]NC1CCOC1O + [H] (hydrogen atom), 82.0
- N-H: N[N]C1CCOC1O + [H] (hydrogen atom), 80.7
- C-H: NN[C]1CCOC1O + [H] (hydrogen atom), 93.0
- C-H: NNC1[CH]COC1O + [H] (hydrogen atom), 98.7
- C-H: NNC1C[CH]OC1O + [H] (hydrogen atom), 95.0
- C-H: NNC1CCO[C]1O + [H] (hydrogen atom), 96.4

O=[N+]([O-])c1c[nH]nn1:

- C-H: O=[N+]([O-])c1[c][nH]nn1 + [H] (hydrogen atom), 123.7
- N-H: O=[N+]([O-])C1=C[N]N=N1 + [H] (hydrogen atom), 119.8
- C-N: O=[N+][O-] + [c]1c[nH]nn1, 73.9

CC(=O)Nn1cccc1:

- C-C: [CH3] (methyl radical) + O=[C]Nn1cccc1, 90.6
- C-N: C[C]=O (acetyl radical) + [NH]n1cccc1, 76.4
- N-N: CC([NH])=O + C1=C[N]C=C1, 65.6
- C-H: [CH2]C(=O)Nn1cccc1 + [H] (hydrogen atom), 98.1
- N-H: CC(=O)[N]n1cccc1 + [H] (hydrogen atom), 88.6
- C-H: CC(=O)Nn1[c]ccc1 + [H] (hydrogen atom), 120.9
- C-H: CC(=O)Nn1c[c]cc1 + [H] (hydrogen atom), 119.2

COCC(C#N)SC:

- C-O: [CH3] (methyl radical) + CSC(C#N)C[O], 84.5
- C-O: C[O] (methoxy radical) + [CH2]C(C#N)SC, 84.8
- C-C: [CH2]OC + CS[CH]C#N, 69.6
- C-C: COC[CH]SC + [C]#N, 110.3
- C-S: COC[CH]C#N + C[S], 63.9
- C-S: COCC([S])C#N + [CH3] (methyl radical), 76.6
- C-H: [CH2]OCC(C#N)SC + [H] (hydrogen atom), 97.2
- C-H: CO[CH]C(C#N)SC + [H] (hydrogen atom), 94.2
- C-H: COC[C](C#N)SC + [H] (hydrogen atom), 83.6
- C-H: [CH2]SC(C#N)COC + [H] (hydrogen atom), 95.0

C=COC(C=C)C(F)F:

- C-O: [CH]=C (vinyl radical) + C=CC([O])C(F)F, 102.2
- C-O: C=C[O] + C=C[CH]C(F)F, 51.1
- C-C: C=CO[CH]C(F)F + [CH]=C (vinyl radical), 98.4
- C-C: C=C[CH]OC=C + F[CH]F, 76.7
- C-F: C=COC([CH]F)C=C + [F] (fluorine atom), 120.8
- C-H: [CH]=COC(C=C)C(F)F + [H] (hydrogen atom), 113.7
- C-H: C=[C]OC(C=C)C(F)F + [H] (hydrogen atom), 110.3
- C-H: C=CO[C](C=C)C(F)F + [H] (hydrogen atom), 85.8
- C-H: C=[C]C(OC=C)C(F)F + [H] (hydrogen atom), 110.1
- C-H: [CH]=CC(OC=C)C(F)F + [H] (hydrogen atom), 112.3
- C-H: C=COC(C=C)[C](F)F + [H] (hydrogen atom), 102.7